Computed reaction enthalpies from bond strengths (gas phase, 298.15 K, bond dissociation enthalpies in kcal/mol, machine-learned potential, ±0.5 kcal/mol)

NCCCCS + CCl -> CCCCN + SCCl
Broken: C-C in NCCCCS 83.2, C-Cl in CCl 83.6
Formed: C-C in CCCCN 89.2, C-Cl in SCCl 76.0
ΔH = 166.8 - 165.2 = 1.6 kcal/mol

NCCCN[N+](=O)[O-] + [H][H] -> NCCCN + O=[NH+][O-]
Broken: N-N in NCCCN[N+](=O)[O-] 53.3, H-H in [H][H] 104.1
Formed: N-H in NCCCN 99.3, N-H in O=[NH+][O-] 70.4
ΔH = 157.4 - 169.7 = -12.3 kcal/mol